# Geometry of Cc1ccc(O[C@H](c2cc(NO)nnn2)C(C)(C)C)nn1, C13H18N6O2, computed (isolated molecules, Å, at the energy minimum)

Rotational constants (GHz): 0.356, 0.248, 0.186

39
Cc1ccc(O[C@H](c2cc(NO)nnn2)C(C)(C)C)nn1
H 2.84 -1.27 0.41
H 1.77 -3.52 2.29
N 0.41 0.37 2.60
H -4.71 3.01 -1.02
H 1.59 1.01 -0.49
C 1.39 1.12 0.56
C 0.65 0.22 1.29
H -0.92 -0.37 -3.15
N -1.89 0.63 -0.09
C 0.15 -3.44 0.17
N 2.55 3.27 0.75
H -5.21 2.03 -2.41
N 0.92 1.41 3.24
H 2.05 -1.87 -1.06
C -4.38 2.57 -1.96
H 0.74 -4.36 0.25
C 1.86 2.20 1.30
N 1.64 2.32 2.61
C 0.04 -1.02 0.67
N -2.91 1.45 -0.42
H -0.79 -3.60 0.71
C -2.54 1.00 -2.73
H -0.08 -3.28 -0.88
H 2.91 3.53 -1.08
C -1.51 0.17 -2.42
C 0.93 -2.27 0.76
C -1.23 0.02 -1.05
O 3.26 2.92 -0.42
H -0.90 -1.20 1.19
H 3.19 3.68 1.42
H 0.33 -2.65 2.82
C 2.24 -2.08 -0.01
H 1.86 -1.81 2.68
O -0.21 -0.80 -0.73
H -2.83 1.17 -3.76
H 2.83 -3.00 0.05
C -3.23 1.64 -1.68
H -4.08 3.36 -2.64
C 1.24 -2.57 2.23